Binding of pairs of molecules (computed, gas phase, best geometry found, against the relaxed molecules far apart, ±0.004 eV):

pair: energy gained on contact (eV) | closest contact
O=CC1CC1 with CSC: 0.185 | O···H 2.48 Å